Calculated enthalpies of homolysis of N=C=NCO (isolated molecules, 298.15 K, ±0.4 kcal/mol):

bond  radicals formed                       enthalpy of homolysis (kcal/mol)
C-N   [N]=C=N + [CH2]O                      74.0
N-H   [N]=C=NCO + hydrogen atom ([H])       88.7
C-H   N=C=N[CH]O + hydrogen atom ([H])      89.1
C-O   [CH2]N=C=N + hydroxyl radical ([OH])  89.6
O-H   N=C=NC[O] + hydrogen atom ([H])       104.4